Geometry (calculated, isolated molecules, Å, at the energy minimum)

31
C11H17NO2
C 2.56 -1.61 -1.10
O 2.35 -1.09 0.21
C -0.47 -0.71 0.55
C -1.89 -0.55 0.05
C -3.59 2.47 1.60
H -4.14 2.71 2.50
H -2.52 -1.26 0.59
C -2.65 3.13 -0.51
H 1.70 0.47 1.25
H -0.17 -1.76 0.52
C -3.35 3.46 0.65
H 5.27 -2.06 -0.98
C 1.69 0.14 0.21
H 3.51 -3.31 -1.96
H -3.71 4.46 0.80
H -3.32 0.41 2.14
H 1.60 -1.83 -1.57
H 2.86 -3.58 -0.35
C -2.19 1.84 -0.71
H 3.08 -0.86 -1.71
H -1.63 1.59 -1.60
H 4.62 -2.20 0.50
C -3.13 1.18 1.40
O 0.38 0.07 -0.27
H 2.20 0.86 -0.43
H -2.46 3.89 -1.26
N 4.72 -2.67 -0.39
H -1.91 -0.82 -1.01
C -2.42 0.84 0.24
C 3.40 -2.86 -0.97
H -0.39 -0.37 1.59
SMILES: NCCOCOCCc1ccccc1

18
C4H10ClNO2
O 1.77 1.07 -0.17
O -0.54 0.68 -0.20
Cl 2.13 2.32 2.14
H -0.71 -2.44 0.80
H 0.54 1.81 -1.54
C 1.95 0.81 1.17
H -1.46 -1.12 1.38
H 0.29 2.47 0.11
C 0.49 1.58 -0.48
H 1.12 0.28 1.61
H 2.89 0.27 1.28
C -1.68 -1.35 -0.63
C -0.55 -0.44 -1.07
N -1.55 -1.88 0.72
H 0.41 -0.97 -1.02
H -1.76 -2.18 -1.33
H -0.71 -0.11 -2.10
H -2.62 -0.80 -0.68
SMILES: NCCOCOCCl

19
C4H11NO3
C -1.40 -0.79 0.73
N -1.50 0.67 0.76
O 2.21 0.33 -0.77
H 1.87 -1.63 -0.88
H -2.04 0.97 1.56
H -2.34 -1.30 0.94
H -1.75 -1.16 -1.35
C -0.93 -1.27 -0.64
H -0.69 -1.09 1.51
O 1.20 1.61 0.92
H 1.19 -0.82 0.57
H -0.70 -2.34 -0.58
C 1.68 1.59 -0.38
H 2.52 2.27 -0.46
H -1.99 1.00 -0.06
H 0.89 1.87 -1.08
C 1.37 -0.73 -0.51
H 0.26 1.36 0.90
O 0.14 -0.54 -1.18
SMILES: NCCOCOCO

21
C4H13NO2Si
C 1.46 -0.02 -0.52
O 0.74 0.65 0.48
H 0.30 1.91 3.95
O 0.65 -0.82 -1.33
H 0.96 -0.89 1.83
H -1.17 1.26 2.12
H 2.19 -0.70 -0.08
Si -1.35 -1.27 -3.06
C 0.17 -0.24 1.44
H -0.53 -2.11 -3.95
H 1.95 0.76 -1.10
N 0.67 1.32 3.22
H -0.89 -0.05 3.26
H 1.13 1.93 2.56
C -0.40 0.61 2.54
H 0.27 0.60 -2.79
H -2.32 -0.49 -3.87
H -0.88 0.57 -1.46
C -0.27 -0.06 -2.11
H -2.09 -2.13 -2.11
H -0.60 -0.85 0.97
SMILES: NCCOCOC[SiH3]